Geometry of NC(=O)[C@H]1C[C@H](C(=O)O)OC1=O, C6H7NO5 (computed, gas phase, Å, at the energy minimum)

19
C6H7NO5
N 0.4115 1.4416 2.7391
C 0.8756 1.3815 1.4722
O 1.8410 1.9961 1.0634
C 0.0449 0.5272 0.5212
C 0.7872 0.1384 -0.7472
C 0.1158 -1.1934 -1.1019
C -1.1156 -0.9391 -1.9467
O -2.1923 -0.6420 -1.5088
O -0.8255 -1.0200 -3.2549
O -0.2855 -1.7658 0.1404
C -0.4131 -0.8074 1.0857
O -0.8203 -1.0477 2.1856
H 0.9743 1.9368 3.4073
H -0.2287 0.7305 3.0562
H -0.8680 1.0843 0.2955
H 1.8407 -0.0151 -0.5263
H 0.7103 0.8729 -1.5431
H 0.7759 -1.8956 -1.6003
H -1.6282 -0.7832 -3.7374

Rotational constants (GHz): 1.792, 0.641, 0.540